**Vibrations, calculated (gas phase, harmonic)**

**C#C[C@H]1CC[C@@H](C(C)=O)C[C@H]1S(C)(=O)=O, C11H16O3S**

Frequencies (harmonic, cm-1): 28, 42, 60, 98, 119, 139, 148, 156, 194, 208, 228, 262, 275, 297, 318, 335, 373, 403, 432, 469, 485, 526, 591, 601, 604, 649, 658, 664, 725, 809, 818, 844, 898, 917, 933, 957, 975, 978, 994, 1011, 1042, 1071, 1099, 1116, 1145, 1159, 1172, 1192, 1242, 1262, 1271, 1309, 1331, 1338, 1344, 1357, 1366, 1368, 1379, 1388, 1397, 1417, 1457, 1466, 1472, 1484, 1491, 1495, 1506, 1773, 2169, 3017, 3027, 3036, 3041, 3043, 3056, 3065, 3077, 3098, 3100, 3108, 3110, 3164, 3167, 3191, 3457
Zero-point energy: 160.2 kcal/mol
Entropy at 298.15 K (vibrations below 60 cm^-1 counted as 60): 527.4 J/(mol K)
Rotational constants (GHz): 0.796, 0.391, 0.324

**C#C[C@H]1CC[C@@H](C(C)=O)C[C@@H]1S(C)(=O)=O, C11H16O3S**

Frequencies (harmonic, cm-1): 37, 48, 60, 96, 116, 132, 150, 182, 194, 210, 235, 258, 268, 293, 327, 356, 365, 408, 448, 470, 501, 538, 550, 585, 611, 649, 660, 698, 725, 771, 796, 837, 893, 902, 931, 951, 969, 978, 984, 1008, 1049, 1065, 1092, 1119, 1155, 1168, 1181, 1204, 1223, 1261, 1293, 1304, 1329, 1339, 1353, 1353, 1364, 1367, 1385, 1392, 1399, 1417, 1460, 1464, 1476, 1480, 1486, 1494, 1502, 1763, 2170, 3029, 3045, 3047, 3055, 3056, 3062, 3066, 3074, 3094, 3104, 3108, 3118, 3162, 3168, 3181, 3460
Zero-point energy: 160.3 kcal/mol
Entropy at 298.15 K (vibrations below 60 cm^-1 counted as 60): 526.2 J/(mol K)
Rotational constants (GHz): 0.702, 0.439, 0.342

**FC(F)(F)/C=C/[C@H]1C[C@@H]1Cc1ccccc1, C13H13F3**

Frequencies (harmonic, cm-1): 15, 23, 29, 64, 86, 112, 131, 189, 262, 291, 300, 344, 364, 398, 410, 451, 469, 509, 574, 586, 596, 629, 681, 711, 753, 800, 819, 836, 857, 863, 888, 905, 922, 950, 984, 986, 993, 1005, 1019, 1050, 1058, 1075, 1088, 1114, 1128, 1145, 1169, 1173, 1198, 1221, 1230, 1234, 1243, 1286, 1317, 1330, 1333, 1336, 1361, 1386, 1448, 1488, 1490, 1506, 1533, 1633, 1654, 1734, 3033, 3078, 3142, 3153, 3159, 3167, 3168, 3169, 3186, 3195, 3196, 3208, 3234
Zero-point energy: 144.2 kcal/mol
Entropy at 298.15 K (vibrations below 60 cm^-1 counted as 60): 509.9 J/(mol K)
Rotational constants (GHz): 0.762, 0.248, 0.209

**C[C@H](C1CCCCC1)[C@@H]1CCCO1, C12H22O**

Frequencies (harmonic, cm-1): 24, 46, 72, 91, 150, 193, 216, 229, 241, 281, 285, 339, 400, 428, 447, 464, 501, 585, 628, 672, 791, 801, 846, 861, 883, 892, 902, 907, 930, 938, 948, 967, 980, 1025, 1035, 1055, 1058, 1077, 1093, 1114, 1119, 1131, 1156, 1180, 1196, 1202, 1213, 1229, 1267, 1273, 1293, 1298, 1307, 1317, 1330, 1340, 1349, 1353, 1367, 1373, 1386, 1389, 1394, 1398, 1409, 1418, 1422, 1486, 1489, 1490, 1492, 1496, 1503, 1508, 1510, 1513, 1539, 2978, 3005, 3013, 3014, 3015, 3020, 3021, 3022, 3034, 3039, 3041, 3058, 3062, 3070, 3071, 3073, 3079, 3087, 3107, 3116, 3122, 3124
Zero-point energy: 204.0 kcal/mol
Entropy at 298.15 K (vibrations below 60 cm^-1 counted as 60): 473.0 J/(mol K)
Rotational constants (GHz): 1.641, 0.415, 0.386

**C1C[C@H]2[C@@H](C1)[C@@H]2[C@H]1CO1, C8H12O**

Frequencies (harmonic, cm-1): 79, 155, 170, 239, 284, 308, 430, 566, 636, 638, 774, 834, 859, 865, 882, 900, 905, 934, 981, 998, 1025, 1033, 1082, 1094, 1098, 1116, 1127, 1165, 1178, 1190, 1205, 1213, 1264, 1284, 1294, 1315, 1338, 1352, 1360, 1433, 1480, 1497, 1499, 1519, 1529, 3041, 3042, 3059, 3085, 3086, 3111, 3112, 3123, 3143, 3183, 3191, 3207
Zero-point energy: 116.5 kcal/mol
Entropy at 298.15 K (vibrations below 60 cm^-1 counted as 60): 365.4 J/(mol K)
Rotational constants (GHz): 4.245, 1.052, 0.969

**OCCNC(=S)Nc1ccc(C(F)(F)F)cc1, C10H11F3N2OS**

Frequencies (harmonic, cm-1): 8, 28, 39, 49, 61, 87, 126, 154, 183, 221, 235, 256, 270, 332, 360, 398, 411, 422, 426, 482, 494, 519, 540, 584, 600, 607, 641, 647, 661, 740, 774, 786, 847, 865, 876, 892, 936, 978, 1002, 1034, 1090, 1093, 1109, 1132, 1148, 1178, 1204, 1206, 1211, 1244, 1266, 1277, 1331, 1339, 1345, 1360, 1373, 1410, 1453, 1454, 1476, 1524, 1538, 1566, 1578, 1632, 1667, 3029, 3072, 3087, 3140, 3189, 3191, 3211, 3214, 3621, 3623, 3860
Zero-point energy: 131.5 kcal/mol
Entropy at 298.15 K (vibrations below 60 cm^-1 counted as 60): 548.4 J/(mol K)
Rotational constants (GHz): 0.853, 0.179, 0.156